**Calculated isomers (isolated molecules, 298.15 K, machine-learned potential, ±0.9 kJ/mol)**

**C7H7F3O**

isomer	relative enthalpy (kJ/mol)
C#C[C@@H]1CO[C@@H](C(F)(F)F)C1	0
C#C[C@@H]1CO[C@H](C(F)(F)F)C1	0

**C9H18FNO**

isomer	relative enthalpy (kJ/mol)
CCO[C@@H]1NCCCCC[C@H]1F	0
CCO[C@@H]1NCCCCC[C@@H]1F	13

**C6H14OSi**

isomer	relative enthalpy (kJ/mol)
CC(C)/C=C\[C@@H](O)[SiH3]	6
CC(C)/C=C/[C@@H](O)[SiH3]	0

**C12H11F2NO**

isomer	relative enthalpy (kJ/mol)
C=C/C=C(/C(=O)C(F)F)c1ccc(N)cc1	0
C=C/C=C(\C(=O)C(F)F)c1ccc(N)cc1	11